**Bond strengths, computed (gas phase, 298.15 K, some bonds left out, ±0.02 eV)**

**O=C(OC12CCCC1COCC2)c1ccccc1**

bond  radicals formed                       bond dissociation enthalpy (eV)
C-H   O=C(OC12CCCC1COCC2)c1[c]cccc1 + [H]   4.920
C-H   O=C(OC12CCCC1COCC2)c1c[c]ccc1 + [H]   4.893
C-H   O=C(OC12CCCC1COCC2)c1cc[c]cc1 + [H]   4.888
C-C   O=[C]OC12CCCC1COCC2 + [c]1ccccc1      4.598
C-H   O=C(OC12[CH]COCC1CCC2)c1ccccc1 + [H]  4.349
C-O   O=[C]c1ccccc1 + [O]C12CCCC1COCC2      4.280
C-H   O=C(OC12CCC[C]1COCC2)c1ccccc1 + [H]   4.232
C-H   O=C(OC12CC[CH]C1COCC2)c1ccccc1 + [H]  4.224
C-H   O=C(OC12[CH]CCC1COCC2)c1ccccc1 + [H]  4.196
C-H   O=C(OC12CCCC1[CH]OCC2)c1ccccc1 + [H]  4.169
C-H   O=C(OC12C[CH]CC1COCC2)c1ccccc1 + [H]  4.168
C-H   O=C(OC12C[CH]OCC1CCC2)c1ccccc1 + [H]  4.124
C-O   [O]C(=O)c1ccccc1 + C1C[C]2CCOCC2C1    3.837

**CC(=O)Oc1ccc(C(C)(C)C)[nH]1**

bond  radicals formed                        bond dissociation enthalpy (eV)
C-H   CC(=O)Oc1[c]cc(C(C)(C)C)[nH]1 + [H]    5.230
C-H   CC(=O)Oc1c[c]c(C(C)(C)C)[nH]1 + [H]    5.164
C-C   CC(=O)Oc1cc[c][nH]1 + C[C](C)C         4.684
C-O   CC([O])=O + CC(C)(C)c1cc[c][nH]1       4.609
C-H   [CH2]C(C)(C)c1ccc(OC(C)=O)[nH]1 + [H]  4.437
C-H   [CH2]C(=O)Oc1ccc(C(C)(C)C)[nH]1 + [H]  4.235
C-C   [CH3] + CC(C)(C)c1ccc(O[C]=O)[nH]1     4.147
N-H   CC(=O)OC1=CC=C(C(C)(C)C)[N]1 + [H]     3.714
C-C   C[C](C)c1ccc(OC(C)=O)[nH]1 + [CH3]     3.224
C-O   C[C]=O + CC(C)(C)c1ccc([O])[nH]1       2.475

**NCc1cc2ccc(C(N)=O)cc2o1**

bond  radicals formed                     bond dissociation enthalpy (eV)
C-H   NCc1[c]c2ccc(C(N)=O)cc2o1 + [H]     5.213
C-H   NCc1cc2[c]cc(C(N)=O)cc2o1 + [H]     4.924
C-H   NCc1cc2ccc(C(N)=O)[c]c2o1 + [H]     4.915
C-H   NCc1cc2c[c]c(C(N)=O)cc2o1 + [H]     4.825
N-H   [NH]C(=O)c1ccc2cc(CN)oc2c1 + [H]    4.772
C-C   [CH2]N + NC(=O)c1ccc2c[c]oc2c1      4.566
C-C   NCc1cc2cc[c]cc2o1 + N[C]=O          4.391
N-H   [NH]Cc1cc2ccc(C(N)=O)cc2o1 + [H]    4.373
C-N   NCc1cc2ccc([C]=O)cc2o1 + [NH2]      4.233
C-H   N[CH]c1cc2ccc(C(N)=O)cc2o1 + [H]    3.438
C-N   [NH2] + [CH2]c1cc2ccc(C(N)=O)cc2o1  3.037

**FC(F)C1CS1**

bond  radicals formed      bond dissociation enthalpy (eV)
C-H   FC(F)[C]1CS1 + [H]   4.441
C-H   FC(F)C1[CH]S1 + [H]  4.405
C-H   F[C](F)C1CS1 + [H]   4.330
C-C   F[CH]F + [CH]1CS1    4.175

**O=C(O)CCC(=O)C1CO1**

bond  radicals formed                bond dissociation enthalpy (eV)
O-H   [O]C(=O)CCC(=O)C1CO1 + [H]     4.808
C-O   O=[C]CCC(=O)C1CO1 + [OH]       4.793
C-H   O=C(O)CCC(=O)C1[CH]O1 + [H]    4.527
C-H   O=C(O)CCC(=O)[C]1CO1 + [H]     4.303
C-H   O=C(O)[CH]CC(=O)C1CO1 + [H]    4.184
C-C   O=[C]O + [CH2]CC(=O)C1CO1      4.123
C-H   O=C(O)C[CH]C(=O)C1CO1 + [H]    4.083
C-C   O=[C]CCC(=O)O + [CH]1CO1       3.956
C-C   [CH2]CC(=O)O + O=[C]C1CO1      3.831
C-C   [CH2]C(=O)O + [CH2]C(=O)C1CO1  3.564

**CC(=O)OC1CCCCC1N(C)C**

bond  radicals formed                 bond dissociation enthalpy (eV)
C-H   [CH2]C(=O)OC1CCCCC1N(C)C + [H]  4.345
C-H   CC(=O)OC1[CH]CCCC1N(C)C + [H]   4.336
C-H   CC(=O)O[C]1CCCCC1N(C)C + [H]    4.336
C-H   CC(=O)OC1C[CH]CCC1N(C)C + [H]   4.304
C-H   CC(=O)OC1CC[CH]CC1N(C)C + [H]   4.303
C-H   CC(=O)OC1CCC[CH]C1N(C)C + [H]   4.300
C-O   C[C]=O + CN(C)C1CCCCC1[O]       4.195
C-C   [CH3] + CN(C)C1CCCCC1O[C]=O     4.074
C-H   [CH2]N(C)C1CCCCC1OC(C)=O + [H]  4.002
C-H   CC(=O)OC1CCCC[C]1N(C)C + [H]    3.987
C-O   CC([O])=O + CN(C)C1[CH]CCCC1    3.944
C-N   CC(=O)OC1[CH]CCCC1 + C[N]C      3.415
C-N   C[N]C1CCCCC1OC(C)=O + [CH3]     3.341